**Conformers of CN(C)/C=C/C=N\[SiH3], calculated (gas phase, atoms numbered as in the SMILES, hydrogens last, ±0.1 kcal/mol)**

conformer: shape | energy above the lowest (kcal/mol)
1: C1-N2-C4-C5 -7°; C4-C5-C6-N7 180° | 0.00
2: C1-N2-C4-C5 4°; C4-C5-C6-N7 -22° | 3.24
3: C1-N2-C4-C5 -163°; C4-C5-C6-N7 -16° | 3.49